## Bonds broken and formed (computed, isolated molecules, 298.15 K, bond dissociation enthalpies in kcal/mol, ±0.6 kcal/mol)

N#CCNC(=O)CCl + S → O=C(S)CCl + N#CCN: ΔH 12.5 kcal/mol
  broken: C-N in N#CCNC(=O)CCl 98.0, S-H in S 90.9
  formed: C-S in O=C(S)CCl 73.7, N-H in N#CCN 102.7

NC(=O)CC(=O)NCC(=O)O + CCl → CC(=O)O + NC(=O)CC(=O)NCCl: ΔH -2.3 kcal/mol
  broken: C-C in NC(=O)CC(=O)NCC(=O)O 85.8, C-Cl in CCl 83.6
  formed: C-C in CC(=O)O 93.8, C-Cl in NC(=O)CC(=O)NCCl 77.9

NC(=O)CC(=O)NCC(F)(F)F + O → NC(=O)CC(=O)NCO + FC(F)F: ΔH 12.2 kcal/mol
  broken: C-C in NC(=O)CC(=O)NCC(F)(F)F 92.4, O-H in O 118.6
  formed: C-O in NC(=O)CC(=O)NCO 92.2, C-H in FC(F)F 106.6